Bonds broken and formed (computed, isolated molecules, 298.15 K, bond dissociation enthalpies in kJ/mol, machine-learned potential, ±2 kJ/mol)

OCc1cnc(O)nc1 + C -> Cc1cnc(O)nc1 + CO
Broken: C-C in OCc1cnc(O)nc1 426, C-H in C 438
Formed: C-C in Cc1cnc(O)nc1 445, C-H in CO 402
ΔH = 864 - 847 = 17 kJ/mol